Conformers (calculated, gas phase, atoms numbered as in the SMILES, hydrogens last, ±0.1 kcal/mol)

**C#CC[C@@H]1O[C@@H]1C#C**

| conformer | shape | energy above the lowest (kcal/mol) |
| --- | --- | --- |
| 1 | C2-C3-C4-O5 166° | 0.00 |
| 2 | C2-C3-C4-O5 -83° | 0.62 |

**C#CC[C@@H]1O[C@@H]1C(=C)C**

| conformer | shape | energy above the lowest (kcal/mol) |
| --- | --- | --- |
| 1 | C2-C3-C4-O5 163°; O5-C6-C7-C8 10° | 0.00 |
| 2 | C2-C3-C4-O5 -78°; O5-C6-C7-C8 6° | 1.20 |
| 3 | C2-C3-C4-O5 167°; O5-C6-C7-C8 -128° | 1.80 |
| 4 | C2-C3-C4-O5 -83°; O5-C6-C7-C8 -137° | 3.04 |

**C#CC[C@@H]1O[C@@H]1C(C)=O**

| conformer | shape | energy above the lowest (kcal/mol) |
| --- | --- | --- |
| 1 | C2-C3-C4-O5 156°; O5-C6-C7-C8 171° | 0.00 |
| 2 | C2-C3-C4-O5 -81°; O5-C6-C7-C8 12° | 0.88 |
| 3 | C2-C3-C4-O5 169°; O5-C6-C7-C8 9° | 0.93 |

**C#CC[C@@H]1O[C@H]1C(C)=O**

| conformer | shape | energy above the lowest (kcal/mol) |
| --- | --- | --- |
| 1 | C2-C3-C4-O5 164°; O5-C6-C7-C8 15° | 0.00 |
| 2 | C2-C3-C4-O5 -84°; O5-C6-C7-C8 13° | 0.36 |
| 3 | C2-C3-C4-O5 48°; O5-C6-C7-C8 13° | 0.36 |

**C#CC[C@@H]1O[C@@H]1C(C)C**

| conformer | shape | energy above the lowest (kcal/mol) |
| --- | --- | --- |
| 1 | C2-C3-C4-O5 160°; O5-C6-C7-C8 73° | 0.00 |
| 2 | C2-C3-C4-O5 163°; O5-C6-C7-C8 -161° | 0.00 |
| 3 | C2-C3-C4-O5 -83°; O5-C6-C7-C8 -163° | 1.20 |

**C#CC[C@@H]1O[C@H]1C(C)C**

| conformer | shape | energy above the lowest (kcal/mol) |
| --- | --- | --- |
| 1 | C2-C3-C4-O5 164°; O5-C6-C7-C8 -73° | 0.00 |
| 2 | C2-C3-C4-O5 163°; O5-C6-C7-C8 45° | 0.71 |
| 3 | C2-C3-C4-O5 164°; O5-C6-C7-C8 52° | 0.86 |
| 4 | C2-C3-C4-O5 -81°; O5-C6-C7-C8 -74° | 0.91 |